# Electron affinities of radicals, calculated (isolated molecules, 298.15 K, machine-learned potential, ±0.5 kcal/mol)

radical: anion | electron affinity (kcal/mol)
NC(=O)COS([O])(=O)=O: NC(=O)COS(=O)(=O)[O-] | 122.9
CC=NC[S]: CC=NC[S-] | 49.1
[CH2]C(=O)OC1C=CC(CCO)C=C1: [CH2-]C(=O)OC1C=CC(CCO)C=C1 | 45.8
CC(=O)OC1C=CC(CC[O])C=C1: CC(=O)OC1C=CC(CC[O-])C=C1 | 51.9